Relaxed molecules, calculated positions (Å). Atoms in the order of the SMILES, hydrogens last

atom	x (Å)	y (Å)	z (Å)
C1	1.561	-0.669	-2.596
C2	1.423	0.268	-1.396
C3	2.436	1.408	-1.485
C4	1.650	-0.506	-0.136
C5	0.760	-0.880	0.793
C6	-0.686	-0.594	0.739
O7	-1.315	-0.155	-0.193
O8	-1.257	-0.907	1.926
C9	-2.671	-0.696	2.004
C10	-2.960	0.766	2.264
Cl11	-4.712	0.973	2.504
H12	0.803	-1.450	-2.571
H13	1.448	-0.110	-3.526
H14	2.544	-1.143	-2.607
H15	0.415	0.676	-1.390
H16	3.456	1.020	-1.496
H17	2.283	1.978	-2.400
H18	2.342	2.089	-0.640
H19	2.682	-0.799	0.038
H20	1.087	-1.425	1.666
H21	-3.148	-1.022	1.083
H22	-3.009	-1.305	2.836
H23	-2.461	1.107	3.166
H24	-2.669	1.379	1.417

Bonds of each atom but hydrogen, with their lengths:
C1: C2 1.529, H12 1.089, H13 1.091, H14 1.091
C2: C1 1.529, C3 1.528, C4 1.496, H15 1.087
C3: C2 1.528, H16 1.091, H17 1.089, H18 1.089
C4: C2 1.496, C5 1.340, H19 1.087
C5: C4 1.340, C6 1.475, H20 1.080
C6: C5 1.475, O7 1.207, O8 1.354
O7: C6 1.207
O8: C6 1.354, C9 1.432
C9: O8 1.432, C10 1.513, H21 1.087, H22 1.085
C10: C9 1.513, Cl11 1.780, H23 1.086, H24 1.085
Cl11: C10 1.780

Double bonds: C4=C5, C6=O7

SMILES: CC(C)/C=C\C(=O)OCCCl

atom	x (Å)	y (Å)	z (Å)
O1	4.079	0.205	-2.035
N2	3.116	-0.525	-2.214
O3	3.119	-1.524	-2.918
C4	1.862	-0.177	-1.533
C5	0.753	-0.992	-1.717
C6	-0.427	-0.656	-1.073
C7	-0.494	0.475	-0.256
C8	-1.791	0.839	0.422
O9	-2.416	-0.270	1.045
C10	-1.697	-0.798	2.129
S11	-1.550	0.302	3.566
C12	0.640	1.265	-0.084
C13	1.830	0.949	-0.728
H14	0.828	-1.858	-2.354
H15	-1.306	-1.273	-1.195
H16	-1.621	1.636	1.150
H17	-2.512	1.192	-0.313
H18	-2.213	-1.707	2.420
H19	-0.667	-1.038	1.853
H20	-2.849	0.279	3.887
H21	0.596	2.132	0.560
H22	2.720	1.546	-0.611

Bonds of each atom but hydrogen, with their lengths:
O1: N2 1.222
N2: O1 1.222, O3 1.222, C4 1.469
O3: N2 1.222
C4: N2 1.469, C5 1.389, C13 1.385
C5: C4 1.389, C6 1.386, H14 1.078
C6: C5 1.386, C7 1.397, H15 1.081
C7: C6 1.397, C8 1.508, C12 1.393
C8: C7 1.508, O9 1.417, H16 1.093, H17 1.088
O9: C8 1.417, C10 1.404
C10: O9 1.404, S11 1.816, H18 1.085, H19 1.093
S11: C10 1.816, H20 1.338
C12: C7 1.393, C13 1.389, H21 1.081
C13: C4 1.385, C12 1.389, H22 1.078

Double bond: O1=N2
Aromatic bonds: C4:C5, C4:C13, C5:C6, C6:C7, C7:C12, C12:C13

SMILES: O=[N+]([O-])c1ccc(COCS)cc1